Reaction enthalpies from bond strengths (computed, gas phase, 298.15 K, bond dissociation enthalpies in kcal/mol, ±0.6 kcal/mol)

CN(C[N+](=O)[O-])C(=O)CN + hydrogen ([H][H]) -> CN(C)C(=O)CN + O=[NH+][O-]
Broken: C-N in CN(C[N+](=O)[O-])C(=O)CN 54.6, H-H in hydrogen ([H][H]) 104.1
Formed: C-H in CN(C)C(=O)CN 92.0, N-H in O=[NH+][O-] 70.4
ΔH = 158.7 - 162.4 = -3.7 kcal/mol

CN(C[N+](=O)[O-])C(=O)C[N+](=O)[O-] + hydrogen bromide (Br) -> O=C(Br)C[N+](=O)[O-] + CNC[N+](=O)[O-]
Broken: C-N in CN(C[N+](=O)[O-])C(=O)C[N+](=O)[O-] 94.3, Br-H in hydrogen bromide (Br) 87.2
Formed: C-Br in O=C(Br)C[N+](=O)[O-] 67.4, N-H in CNC[N+](=O)[O-] 101.5
ΔH = 181.5 - 168.9 = 12.6 kcal/mol

CN(Cc1ccc(F)cc1)C(=O)CF + hydrogen chloride (Cl) -> CN(CCl)C(=O)CF + fluorobenzene (Fc1ccccc1)
Broken: C-C in CN(Cc1ccc(F)cc1)C(=O)CF 97.2, Cl-H in hydrogen chloride (Cl) 103.0
Formed: C-Cl in CN(CCl)C(=O)CF 78.7, C-H in fluorobenzene (Fc1ccccc1) 113.7
ΔH = 200.2 - 192.4 = 7.8 kcal/mol